## Calculated effects of one substituent (isolated molecules, 298.15 K, machine-learned potential, ±0.03 eV)

### Bond dissociation enthalpy

| substituent | molecule | product | bond dissociation enthalpy (eV) |
| --- | --- | --- | --- |
| 4-(trifluoromethyl)phenyl | CC(CO)c1ccc(C(F)(F)F)cc1 | C[CH]c1ccc(C(F)(F)F)cc1 + [CH2]O | 3.212 |
| methoxycarbonyl | COC(=O)C(C)CO | C[CH]C(=O)OC + [CH2]O | 3.524 |
| 2-oxopropyl | CC(=O)CC(C)CO | C[CH]CC(C)=O + [CH2]O | 3.768 |
| trifluoromethoxy | CC(CO)OC(F)(F)F | C[CH]OC(F)(F)F + [CH2]O | 3.765 |
| dimethylphosphino | CC(CO)P(C)C | C[CH]P(C)C + [CH2]O | 3.524 |

| substituent | molecule | product | bond dissociation enthalpy (eV) |
| --- | --- | --- | --- |
| ethyl | CCc1ccc(Cc2ccccc2)[nH]1 | CCc1[c]cc(Cc2ccccc2)[nH]1 + [H] | 5.165 |
| carbamoyl | NC(=O)c1ccc(Cc2ccccc2)[nH]1 | NC(=O)c1[c]cc(Cc2ccccc2)[nH]1 + [H] | 5.137 |
| fluoro | Fc1ccc(Cc2ccccc2)[nH]1 | Fc1[c]cc(Cc2ccccc2)[nH]1 + [H] | 5.251 |
| nitro | O=[N+]([O-])c1ccc(Cc2ccccc2)[nH]1 | O=[N+]([O-])c1[c]cc(Cc2ccccc2)[nH]1 + [H] | 5.259 |
| hydroxymethyl | OCc1ccc(Cc2ccccc2)[nH]1 | OCc1[c]cc(Cc2ccccc2)[nH]1 + [H] | 5.166 |

### Proton affinity

| substituent | molecule | product | proton affinity (eV) |
| --- | --- | --- | --- |
| isopropyl | CC(C)CNC(=O)C(N)C(C)C | CC(C)CNC(=[OH+])C(N)C(C)C | 9.811 |
| trifluoromethyl | CC(C)CNC(=O)C(N)C(F)(F)F | CC(C)CNC(=[OH+])C(N)C(F)(F)F | 9.398 |
| acetoxy | CC(=O)OC(N)C(=O)NCC(C)C | CC(=O)OC(N)C(=[OH+])NCC(C)C | 9.609 |
| acetamido | CC(=O)NC(N)C(=O)NCC(C)C | CC(=O)NC(N)C(=[OH+])NCC(C)C | 9.725 |
| nitro | CC(C)CNC(=O)C(N)[N+](=O)[O-] | CC(C)CNC(=[OH+])C(N)[N+](=O)[O-] | 9.134 |